Bond lengths and angles, computed (gas phase, atoms numbered as in the SMILES, hydrogens last):

C1CC[C@@H]2[C@@H](C1)CC[C@@H]1CCOCC[C@H]12:

bond: length (Å)
- C1-C2: 1.523
- C2-C3: 1.525
- C3-C4: 1.531
- C4-C5: 1.533
- C5-C6: 1.526
- C5-C7: 1.519
- C7-C8: 1.517
- C8-C9: 1.526
- C9-C10: 1.530
- C10-C11: 1.519
- C11-O12: 1.416
- O12-C13: 1.414
- C13-C14: 1.522
- C14-C15: 1.536
- C6-C1: 1.523
- C15-C9: 1.541
- C15-C4: 1.541

angle: value (degrees)
- C2-C1-C6: 110.4
- C1-C2-C3: 111.0
- C2-C3-C4: 112.1
- C3-C4-C5: 108.8
- C3-C4-C15: 111.8
- C5-C4-C15: 113.1
- C4-C5-C6: 110.9
- C4-C5-C7: 111.2
- C6-C5-C7: 111.7
- C5-C6-C1: 111.9
- C5-C7-C8: 110.3
- C7-C8-C9: 112.1
- C8-C9-C10: 108.2
- C8-C9-C15: 112.6

C1CC[C@@H]2[C@@H](C1)CC[C@H]1CCOCC[C@@H]12:

bond: length (Å)
- C1-C2: 1.523
- C2-C3: 1.523
- C3-C4: 1.530
- C4-C5: 1.532
- C5-C6: 1.528
- C5-C7: 1.540
- C7-C8: 1.529
- C8-C9: 1.521
- C9-C10: 1.531
- C10-C11: 1.528
- C11-O12: 1.414
- O12-C13: 1.416
- C13-C14: 1.522
- C14-C15: 1.528
- C6-C1: 1.521
- C15-C9: 1.545
- C15-C4: 1.557

angle: value (degrees)
- C2-C1-C6: 109.7
- C1-C2-C3: 110.0
- C2-C3-C4: 112.5
- C3-C4-C5: 111.8
- C3-C4-C15: 113.0
- C5-C4-C15: 111.7
- C4-C5-C6: 112.0
- C4-C5-C7: 110.5
- C6-C5-C7: 109.5
- C5-C6-C1: 113.2
- C5-C7-C8: 113.0
- C7-C8-C9: 110.1
- C8-C9-C10: 112.6
- C8-C9-C15: 109.5

C1CC[C@@H]2[C@@H](C1)CC[C@@H]1COCC[C@H]12:

bond: length (Å)
- C1-C2: 1.523
- C2-C3: 1.525
- C3-C4: 1.528
- C4-C5: 1.534
- C5-C6: 1.525
- C5-C7: 1.524
- C7-C8: 1.523
- C8-C9: 1.521
- C9-C10: 1.519
- C10-O11: 1.414
- O11-C12: 1.415
- C12-C13: 1.519
- C13-C14: 1.527
- C6-C1: 1.523
- C14-C9: 1.530
- C14-C4: 1.531

angle: value (degrees)
- C2-C1-C6: 110.6
- C1-C2-C3: 111.3
- C2-C3-C4: 112.0
- C3-C4-C5: 110.2
- C3-C4-C14: 112.9
- C5-C4-C14: 110.6
- C4-C5-C6: 111.0
- C4-C5-C7: 111.4
- C6-C5-C7: 111.2
- C5-C6-C1: 111.9
- C5-C7-C8: 111.9
- C7-C8-C9: 110.6
- C8-C9-C10: 111.7
- C8-C9-C14: 111.2

C1CC[C@@H]2[C@H](C1)CC[C@@H]1OCN[C@@H]21:

bond: length (Å)
- C1-C2: 1.524
- C2-C3: 1.525
- C3-C4: 1.529
- C4-C5: 1.548
- C5-C6: 1.532
- C5-C7: 1.538
- C7-C8: 1.537
- C8-C9: 1.506
- C9-O10: 1.418
- O10-C11: 1.448
- C11-N12: 1.455
- N12-C13: 1.464
- C6-C1: 1.525
- C13-C9: 1.514
- C13-C4: 1.513

angle: value (degrees)
- C2-C1-C6: 111.0
- C1-C2-C3: 110.6
- C2-C3-C4: 112.6
- C3-C4-C5: 111.7
- C3-C4-C13: 113.9
- C5-C4-C13: 107.7
- C4-C5-C6: 111.7
- C4-C5-C7: 112.4
- C6-C5-C7: 111.7
- C5-C6-C1: 112.0
- C5-C7-C8: 114.3
- C7-C8-C9: 106.2
- C8-C9-O10: 116.2
- C8-C9-C13: 110.9

C1CC[C@@H]2[C@H](C1)CC[C@@H]1OCN[C@H]21:

bond: length (Å)
- C1-C2: 1.525
- C2-C3: 1.527
- C3-C4: 1.530
- C4-C5: 1.535
- C5-C6: 1.530
- C5-C7: 1.544
- C7-C8: 1.533
- C8-C9: 1.512
- C9-O10: 1.428
- O10-C11: 1.429
- C11-N12: 1.440
- N12-C13: 1.466
- C6-C1: 1.527
- C13-C9: 1.552
- C13-C4: 1.534

angle: value (degrees)
- C2-C1-C6: 111.3
- C1-C2-C3: 111.5
- C2-C3-C4: 109.7
- C3-C4-C5: 111.2
- C3-C4-C13: 116.8
- C5-C4-C13: 108.7
- C4-C5-C6: 110.3
- C4-C5-C7: 112.7
- C6-C5-C7: 111.6
- C5-C6-C1: 112.3
- C5-C7-C8: 113.8
- C7-C8-C9: 110.8
- C8-C9-O10: 110.2
- C8-C9-C13: 112.2

C1CC[C@@H]2[C@@H](C1)CC[C@@H]2OCc1nnn[nH]1:

bond: length (Å)
- C1-C2: 1.529
- C2-C3: 1.530
- C3-C4: 1.517
- C4-C5: 1.527
- C5-C6: 1.517
- C5-C7: 1.526
- C7-C8: 1.548
- C8-C9: 1.546
- C9-O10: 1.429
- O10-C11: 1.406
- C11-C12: 1.487
- C12:N13: 1.312
- N13:N14: 1.363
- N14:N15: 1.288
- N15:N16: 1.344
- C6-C1: 1.530
- N16:C12: 1.337
- C9-C4: 1.521

angle: value (degrees)
- C2-C1-C6: 112.1
- C1-C2-C3: 112.0
- C2-C3-C4: 108.9
- C3-C4-C5: 112.4
- C3-C4-C9: 119.2
- C5-C4-C9: 103.2
- C4-C5-C6: 111.1
- C4-C5-C7: 102.1
- C6-C5-C7: 118.0
- C5-C6-C1: 109.7
- C5-C7-C8: 104.5
- C7-C8-C9: 106.2
- C8-C9-O10: 111.6
- C8-C9-C4: 104.0